Vibrations of CN(C)C[C@H](N)CC(N)=O, C6H15N3O (computed, gas phase, harmonic):

Vibrational wavenumbers, cm⁻¹: 57, 93, 100, 150, 177, 191, 263, 267, 298, 311, 368, 406, 416, 462, 496, 503, 528, 563, 643, 754, 838, 867, 879, 900, 939, 1021, 1052, 1066, 1082, 1116, 1134, 1155, 1184, 1191, 1230, 1253, 1303, 1307, 1333, 1364, 1397, 1416, 1426, 1445, 1472, 1484, 1495, 1496, 1508, 1511, 1521, 1635, 1658, 1759, 2923, 2952, 2958, 3039, 3061, 3074, 3079, 3088, 3121, 3134, 3139, 3484, 3527, 3580, 3680
Zero-point energy: 588.1 kJ/mol
Entropy at 298.15 K (vibrations below 60 cm^-1 counted as 60): 434.7 J/(mol K)
Rotational constants (GHz): 1.822, 0.964, 0.773